Enthalpies of isomers, calculated (isolated molecules, 298.15 K, machine-learned potential, ±0.01 eV)

C16H20ClN3S2

{"isomer": "CN[C@@H](c1ccccc1Cl)[C@H](SC)c1snc2c1NCCC2", "delta_h_relative_to_the_lowest_isomer_listed_ev": 0.000}
{"isomer": "CN[C@@H](c1ccccc1Cl)[C@@H](SC)c1snc2c1NCCC2", "delta_h_relative_to_the_lowest_isomer_listed_ev": 0.047}

C4H9N3O

{"isomer": "NC[C@@H]1C(=O)N[C@@H]1N", "delta_h_relative_to_the_lowest_isomer_listed_ev": 0.000}
{"isomer": "NC[C@@H]1C(=O)N[C@H]1N", "delta_h_relative_to_the_lowest_isomer_listed_ev": 0.077}

C7H9FO2S

{"isomer": "O[C@@H](F)[C@@H](O)Cc1cccs1", "delta_h_relative_to_the_lowest_isomer_listed_ev": 0.000}
{"isomer": "O[C@H](Cc1cccs1)[C@@H](O)F", "delta_h_relative_to_the_lowest_isomer_listed_ev": 0.030}

C11H10ClFO2

{"isomer": "O=C1OC[C@@H](CF)[C@@H]1c1ccc(Cl)cc1", "delta_h_relative_to_the_lowest_isomer_listed_ev": 0.000}
{"isomer": "O=C1OC[C@@H](CF)[C@H]1c1ccc(Cl)cc1", "delta_h_relative_to_the_lowest_isomer_listed_ev": 0.051}

C5H8BNO4

{"isomer": "CC(=O)/C=N/C(=O)CB(O)O", "delta_h_relative_to_the_lowest_isomer_listed_ev": 0.000}
{"isomer": "CC(=O)/C=N\\C(=O)CB(O)O", "delta_h_relative_to_the_lowest_isomer_listed_ev": 0.058}

C10H11N5O4S2

{"isomer": "NNc1c(Oc2sccc2SC[N+](=O)[O-])c[nH]c1/C=N\\O", "delta_h_relative_to_the_lowest_isomer_listed_ev": 0.000}
{"isomer": "NNc1c(Oc2sccc2SC[N+](=O)[O-])c[nH]c1/C=N/O", "delta_h_relative_to_the_lowest_isomer_listed_ev": 0.168}

C7H11F3N2O2

{"isomer": "NC(=O)[C@@H]1C[C@H](OC(F)(F)F)CCN1", "delta_h_relative_to_the_lowest_isomer_listed_ev": 0.000}
{"isomer": "NC(=O)[C@@H]1C[C@@H](OC(F)(F)F)CCN1", "delta_h_relative_to_the_lowest_isomer_listed_ev": 0.006}

C6H11BO3

{"isomer": "C[C@@H]1CC[C@@H](B(O)O)C1=O", "delta_h_relative_to_the_lowest_isomer_listed_ev": 0.000}
{"isomer": "C[C@@H]1CC[C@H](B(O)O)C1=O", "delta_h_relative_to_the_lowest_isomer_listed_ev": 0.010}